## Bonds broken and formed, calculated (gas phase, 298.15 K, bond dissociation enthalpies in kJ/mol, ±2 kJ/mol)

NCCC(=O)OO + C (methane) → CN (methylamine) + CCC(=O)OO: ΔH 22.4 kJ/mol
  broken: N-C in NCCC(=O)OO 364.5, C-H in C (methane) 438.0
  formed: N-C in CN (methylamine) 352.4, C-H in CCC(=O)OO 427.7

Nc1ccc(CC(=O)OO)cc1 + BrBr (bromine) → Nc1ccc(Br)cc1 + O=C(CBr)OO: ΔH 5.4 kJ/mol
  broken: C-C in Nc1ccc(CC(=O)OO)cc1 417.6, Br-Br in BrBr (bromine) 192.5
  formed: C-Br in Nc1ccc(Br)cc1 347.1, C-Br in O=C(CBr)OO 257.6